## Bonds broken and formed, calculated (isolated molecules, 298.15 K, bond dissociation enthalpies in kJ/mol, ±2 kJ/mol)

CN(C)C(N)C(=O)OCC=O + Cl -> NCl + CN(C)CC(=O)OCC=O: ΔH 131.8 kJ/mol
  broken: N-C in CN(C)C(N)C(=O)OCC=O 293.3, Cl-H in Cl 431.1
  formed: N-Cl in NCl 256.4, C-H in CN(C)CC(=O)OCC=O 336.2

CN(C)C(N)C(=O)OC[N+](=O)[O-] + [H][H] -> O=[N+]([O-])CO + CN(C)C(N)C=O: ΔH 12.1 kJ/mol
  broken: O-C in CN(C)C(N)C(=O)OC[N+](=O)[O-] 407.3, H-H in [H][H] 435.4
  formed: O-H in O=[N+]([O-])CO 453.5, C-H in CN(C)C(N)C=O 377.1

CN(C)COC(=O)C(N)C(N)=O + C -> CC(N)C(N)=O + CN(C)COC=O: ΔH 37.7 kJ/mol
  broken: C-C in CN(C)COC(=O)C(N)C(N)=O 313.0, C-H in C 438.0
  formed: C-C in CC(N)C(N)=O 308.1, C-H in CN(C)COC=O 405.2